# Conformers (calculated, gas phase, atoms numbered as in the SMILES, hydrogens last, from a machine-learned potential, ±0.1 kcal/mol)

## CN(C)CC(=O)c1cccc(O)c1

| conformer | shape | energy above the lowest (kcal/mol) |
| --- | --- | --- |
| 1 | C1-N2-C4-C5 63°; N2-C4-C5-O6 -118°; C4-C5-C7-C8 -1°; C10-C11-O12-H25 180° | 0.00 |
| 2 | C1-N2-C4-C5 61°; N2-C4-C5-O6 -122°; C4-C5-C7-C8 176°; C10-C11-O12-H25 179° | 0.41 |
| 3 | C1-N2-C4-C5 66°; N2-C4-C5-O6 0°; C4-C5-C7-C8 0°; C10-C11-O12-H25 180° | 0.76 |
| 4 | C1-N2-C4-C5 -63°; N2-C4-C5-O6 120°; C4-C5-C7-C8 -2°; C10-C11-O12-H25 1° | 0.80 |

## CN(C)c1cccc(C(=O)CBr)c1

| conformer | shape | energy above the lowest (kcal/mol) |
| --- | --- | --- |
| 1 | C1-N2-C4-C5 18°; C7-C8-C9-O10 179°; C8-C9-C11-Br12 -76° | 0.00 |
| 2 | C1-N2-C4-C5 -19°; C7-C8-C9-O10 177°; C8-C9-C11-Br12 -76° | 0.03 |
| 3 | C1-N2-C4-C5 166°; C7-C8-C9-O10 4°; C8-C9-C11-Br12 -77° | 0.47 |
| 4 | C1-N2-C4-C5 0°; C7-C8-C9-O10 1°; C8-C9-C11-Br12 -74° | 0.77 |

## CN(C)c1cccc(C(=O)CC(F)(F)F)c1

| conformer | shape | energy above the lowest (kcal/mol) |
| --- | --- | --- |
| 1 | C1-N2-C4-C5 -18°; C7-C8-C9-O10 -179°; C8-C9-C11-C12 179°; C9-C11-C12-F13 -180° | 0.00 |
| 2 | C1-N2-C4-C5 166°; C7-C8-C9-O10 -177°; C8-C9-C11-C12 -92°; C9-C11-C12-F13 63° | 0.26 |
| 3 | C1-N2-C4-C5 -161°; C7-C8-C9-O10 5°; C8-C9-C11-C12 -93°; C9-C11-C12-F13 -59° | 0.82 |
| 4 | C1-N2-C4-C5 163°; C7-C8-C9-O10 3°; C8-C9-C11-C12 177°; C9-C11-C12-F13 -60° | 0.83 |

## CN(C)c1cccc(C(=O)CC(N)=O)c1

| conformer | shape | energy above the lowest (kcal/mol) |
| --- | --- | --- |
| 1 | C1-N2-C4-C5 -161°; C7-C8-C9-O10 16°; C8-C9-C11-C12 -88°; C9-C11-C12-N13 -62°; C11-C12-N13-H27 12° | 0.00 |
| 2 | C1-N2-C4-C5 -165°; C7-C8-C9-O10 -163°; C8-C9-C11-C12 -94°; C9-C11-C12-N13 -58°; C11-C12-N13-H27 12° | 0.40 |
| 3 | C1-N2-C4-C5 165°; C7-C8-C9-O10 165°; C8-C9-C11-C12 90°; C9-C11-C12-N13 57°; C11-C12-N13-H27 -9° | 0.40 |
| 4 | C1-N2-C4-C5 -17°; C7-C8-C9-O10 173°; C8-C9-C11-C12 -168°; C9-C11-C12-N13 -24°; C11-C12-N13-H27 176°; hydrogen bond N13-H···O10 1.93 Å | 0.54 |
| 5 | C1-N2-C4-C5 -16°; C7-C8-C9-O10 -7°; C8-C9-C11-C12 -166°; C9-C11-C12-N13 -26°; C11-C12-N13-H27 17°; hydrogen bond N13-H···O10 1.93 Å | 1.02 |

## CN(C)c1cccc(C(=O)CC=O)c1

| conformer | shape | energy above the lowest (kcal/mol) |
| --- | --- | --- |
| 1 | C1-N2-C4-C5 -163°; C7-C8-C9-O10 7°; C8-C9-C11-C12 -79°; C9-C11-C12-O13 118° | 0.00 |
| 2 | C1-N2-C4-C5 165°; C7-C8-C9-O10 170°; C8-C9-C11-C12 84°; C9-C11-C12-O13 -121° | 0.12 |
| 3 | C1-N2-C4-C5 166°; C7-C8-C9-O10 -179°; C8-C9-C11-C12 179°; C9-C11-C12-O13 129° | 0.36 |
| 4 | C1-N2-C4-C5 166°; C7-C8-C9-O10 179°; C8-C9-C11-C12 -177°; C9-C11-C12-O13 -129° | 0.38 |

## CN(C)c1cccc(C(=O)CCO)c1

| conformer | shape | energy above the lowest (kcal/mol) |
| --- | --- | --- |
| 1 | C1-N2-C4-C5 -18°; C7-C8-C9-O10 178°; C8-C9-C11-C12 -177°; C9-C11-C12-O13 -63°; C11-C12-O13-H28 66°; hydrogen bond O13-H···O10 2.13 Å | 0.00 |
| 2 | C1-N2-C4-C5 165°; C7-C8-C9-O10 -179°; C8-C9-C11-C12 -177°; C9-C11-C12-O13 -64°; C11-C12-O13-H28 66°; hydrogen bond O13-H···O10 2.14 Å | 0.03 |
| 3 | C1-N2-C4-C5 163°; C7-C8-C9-O10 0°; C8-C9-C11-C12 -178°; C9-C11-C12-O13 -64°; C11-C12-O13-H28 66°; hydrogen bond O13-H···O10 2.14 Å | 0.66 |